**Enthalpies of isomers of C12H21N7S2 (computed, gas phase, 298.15 K, ±0.3 kcal/mol)**

isomer                                       relative enthalpy (kcal/mol)
CC(C)(C)N(N)[C@@H]1SSCCC[C@@]1(N)C#Cn1cnnn1  0.0
CC(C)(C)N(N)[C@@H]1SSCCC[C@]1(N)C#Cn1cnnn1   1.6